Distorted molecules, computed positions (Å) and forces (eV/Å, ±0.009). Atoms in the order of the SMILES, hydrogens last

C=C[C@H](CCO)C[C@@H](C=C)[C@H]1CO1

Energy above the relaxed shape: 0.563 eV

atom x y z Fx Fy Fz
C1 -2.151 0.572 1.509 -0.505 0.134 0.628
C2 -0.937 0.061 1.479 1.662 -0.350 1.520
C3 -0.284 -0.652 0.360 -0.152 -0.719 -1.096
C4 -0.072 -2.171 0.631 -0.093 1.515 2.388
C5 -1.375 -2.897 0.935 2.124 -0.989 -1.428
O6 -0.962 -4.276 1.096 -2.138 -0.390 0.609
C7 1.063 0.002 -0.009 -0.875 -0.504 -1.803
C8 0.940 1.440 -0.544 -0.838 0.545 2.974
C9 2.250 2.132 -0.662 0.777 -0.219 -0.894
C10 3.463 1.575 -0.562 -1.553 -0.552 0.509
C11 0.141 1.521 -1.798 0.636 0.807 0.080
C12 -1.238 1.924 -1.802 -0.730 -0.478 -3.193
O13 -0.240 2.871 -2.198 0.195 -0.557 0.280
H14 -2.796 0.465 0.666 -0.403 0.089 -0.457
H15 -2.553 1.026 2.409 0.079 0.020 -0.230
H16 -0.273 0.119 2.383 -0.772 0.121 -0.678
H17 -0.981 -0.629 -0.495 0.288 0.267 -0.009
H18 0.607 -2.262 1.526 -0.585 -0.071 -0.741
H19 0.433 -2.613 -0.181 0.454 -0.563 -1.063
H20 -1.800 -2.497 1.810 -0.802 0.340 1.065
H21 -2.018 -2.793 0.065 -0.422 -0.019 0.067
H22 -1.776 -4.788 1.366 1.506 0.803 -0.486
H23 1.720 -0.073 0.831 0.472 0.182 0.566
H24 1.499 -0.616 -0.829 -0.068 0.282 0.550
H25 0.351 2.041 0.264 0.744 -0.845 -1.268
H26 2.197 3.144 -1.015 -0.120 0.470 -0.003
H27 3.559 0.554 -0.237 0.199 -0.231 -0.043
H28 4.337 2.124 -0.737 1.056 0.704 -0.187
H29 0.541 0.955 -2.612 0.020 -0.409 -0.498
H30 -1.875 1.587 -2.682 0.648 0.380 1.338
H31 -1.732 2.163 -0.921 -0.808 0.239 1.504

C[S@](=O)[C@@H]1C=C[C@H](c2ccncc2)C=C1

Energy above the relaxed shape: 0.685 eV

atom x y z Fx Fy Fz
C1 2.423 1.123 -3.133 -1.711 -0.444 -0.568
S2 0.611 1.025 -2.752 0.457 1.086 1.907
O3 0.401 1.952 -1.544 0.301 -1.239 -1.774
C4 0.560 -0.753 -2.074 1.751 0.618 -1.136
C5 -0.841 -1.006 -1.821 -1.431 -0.977 2.495
C6 -1.314 -1.279 -0.566 3.375 1.277 -1.891
C7 -0.455 -1.284 0.658 1.852 -1.644 -0.849
C8 -0.822 -0.272 1.662 -0.969 0.398 0.385
C9 -0.710 1.099 1.392 -0.060 -0.328 0.310
C10 -1.134 1.962 2.372 0.278 0.993 -0.215
N11 -1.645 1.619 3.559 -0.422 0.722 0.681
C12 -1.821 0.354 3.823 1.267 -2.354 -2.407
C13 -1.415 -0.665 2.845 -0.569 0.991 2.119
C14 1.048 -1.180 0.304 -2.782 0.258 -0.434
C15 1.495 -0.923 -0.900 -0.359 0.111 -1.798
H16 2.920 1.064 -2.198 0.633 -0.225 0.681
H17 2.559 2.092 -3.574 0.088 0.368 -0.214
H18 2.640 0.328 -3.856 0.214 0.153 0.300
H19 0.917 -1.295 -2.984 -0.145 0.153 0.630
H20 -1.549 -1.017 -2.625 -0.081 0.087 -0.429
H21 -2.307 -1.423 -0.442 -2.979 -0.515 0.433
H22 -0.550 -2.287 1.123 -0.146 0.420 -0.044
H23 -0.310 1.472 0.460 0.066 -0.041 -0.075
H24 -1.027 3.036 2.212 -0.087 -0.254 0.029
H25 -2.201 0.019 4.771 -0.243 0.234 0.293
H26 -1.536 -1.719 3.123 0.048 0.431 -0.308
H27 1.698 -1.296 1.088 1.485 -0.283 1.832
H28 2.549 -0.864 -1.110 0.166 0.000 0.047

COCCC(=O)O/N=C\S

Energy above the relaxed shape: 0.156 eV

atom x y z Fx Fy Fz
C1 1.652 1.626 1.021 2.157 0.162 -0.607
O2 1.133 0.476 0.387 0.127 0.129 0.050
C3 1.205 0.576 -1.021 -0.005 0.018 -0.021
C4 0.535 -0.649 -1.609 0.006 -0.020 0.012
C5 -0.914 -0.659 -1.193 -0.015 -0.004 -0.011
O6 -1.752 0.100 -1.585 -0.004 0.014 0.000
O7 -1.113 -1.615 -0.252 0.018 -0.009 0.010
N8 -2.480 -1.722 0.157 -0.009 0.002 -0.001
C9 -2.618 -1.315 1.361 0.013 -0.008 -0.024
S10 -1.480 -0.596 2.459 0.017 0.007 0.009
H11 1.088 2.517 0.735 0.106 0.014 -0.046
H12 2.810 1.787 0.737 -2.467 -0.313 0.609
H13 1.567 1.472 2.093 0.092 0.002 -0.017
H14 2.251 0.628 -1.342 -0.004 0.005 0.021
H15 0.690 1.481 -1.360 0.002 -0.002 0.002
H16 1.038 -1.552 -1.270 -0.010 0.011 -0.013
H17 0.571 -0.594 -2.695 0.007 -0.004 0.007
H18 -3.616 -1.436 1.760 -0.018 0.003 0.011
H19 -0.456 -0.513 1.593 -0.012 -0.004 0.005

O=COCC[N+](=O)[O-]

Energy above the relaxed shape: 4.513 eV

atom x y z Fx Fy Fz
O1 2.235 0.377 0.847 1.437 -2.071 -5.081
C2 2.115 0.220 -0.444 -0.943 3.104 7.052
O3 0.954 0.631 -0.895 -2.314 -0.611 -1.372
C4 -0.152 0.908 0.034 2.509 1.042 5.218
C5 -0.769 -0.351 0.755 -1.637 4.931 -5.330
N6 -1.504 -1.086 -0.440 -3.495 21.658 5.963
O7 -2.323 -0.503 -1.045 -3.042 2.005 -2.529
O8 -1.150 -2.046 -0.453 7.664 -26.515 -3.076
H9 2.846 0.105 -1.241 0.147 -0.532 0.356
H10 0.241 1.565 1.023 -0.470 -1.589 -2.851
H11 -0.803 1.558 -0.425 -1.455 0.835 -1.605
H12 0.110 -0.756 1.027 2.018 -2.804 1.669
H13 -1.599 -0.115 1.346 -0.420 0.548 1.585